# Calculated reaction energies (isolated molecules, 298.15 K, ±3 kJ/mol)

| reaction | type | reaction enthalpy (kJ/mol) | ΔG (kJ/mol) | log10 K |
| --- | --- | --- | --- | --- |
| BrN1CCN(c2ccccc2)CC1 + O[N+](=O)[O-] = O=[N+]([O-])c1ccc(N2CCN(Br)CC2)cc1 + O | nitration of the aromatic ring with nitric acid | -127.7 | -120.3 | 21.1 |
| BrN1CCN(c2ccccc2)CC1 + ClCl = ClC1CN(Br)CCN1c1ccccc1 + Cl | chlorination of a saturated carbon | -125.7 | -122.4 | 21.5 |
| BrN1CCN(c2ccccc2)CC1 + ClCl = ClC1CN(c2ccccc2)CCN1Br + Cl | chlorination of a saturated carbon | -131.7 | -128.4 | 22.5 |
| BrN1CCN(c2ccccc2)CC1 + ClCl = Clc1cccc(N2CCN(Br)CC2)c1 + Cl | chlorination of the aromatic ring | -124.3 | -121.6 | 21.3 |
| BrN1CCN(c2ccccc2)CC1 + O[N+](=O)[O-] = O=[N+]([O-])c1cccc(N2CCN(Br)CC2)c1 + O | nitration of the aromatic ring with nitric acid | -129.2 | -122.7 | 21.5 |
| BrN1CCN(c2ccccc2)CC1 + ClCl = Clc1ccc(N2CCN(Br)CC2)cc1 + Cl | chlorination of the aromatic ring | -122.2 | -119.6 | 21.0 |
| O=C(C=CCCO)Cc1ccncc1 + ClCl = O=C(C=CCCO)Cc1ccnc(Cl)c1 + Cl | chlorination of the aromatic ring | -126.6 | -119.4 | 20.9 |
| O=C(C=CCCO)Cc1ccncc1 = O=CCC=CC(=O)Cc1ccncc1 + [H][H] | loss of hydrogen from the alcohol | 76.0 | 38.9 | -6.8 |
| O=C(C=CCCO)Cc1ccncc1 + O = OCCC=CC(O)(O)Cc1ccncc1 | hydration of the carbonyl group | -15.1 | 37.7 | -6.6 |
| O=C(C=CCCO)Cc1ccncc1 + ClCl = O=C(C=CCCO)C(Cl)c1ccncc1 + Cl | chlorination of a saturated carbon | -106.8 | -100.2 | 17.5 |
| O=C(C=CCCO)Cc1ccncc1 + Br = O=C(Cc1ccncc1)CC(Br)CCO | addition of hydrogen bromide to the C=C bond | -69.4 | -18.7 | 3.3 |
| O=C(C=CCCO)Cc1ccncc1 + Cl = O=C(Cc1ccncc1)CC(Cl)CCO | addition of hydrogen chloride to the C=C bond | -63.4 | -12.7 | 2.2 |
| O=C(C=CCCO)Cc1ccncc1 + Cl = O=C(Cc1ccncc1)C(Cl)CCCO | addition of hydrogen chloride to the C=C bond | -50.9 | -3.9 | 0.7 |
| O=C(C=CCCO)Cc1ccncc1 + O = O=C(Cc1ccncc1)CC(O)CCO | addition of water to the C=C bond | -51.3 | -0.8 | 0.1 |
| CCCNC(=O)C(N)C1CCC1 + [H][H] = CCCCC(N)C(=O)NCCC | opening of the four-membered ring with hydrogen | -142.4 | -114.3 | 20.0 |
| CCCNC(=O)C(N)C1CCC1 + O = CCCN + NC(C(=O)O)C1CCC1 | hydrolysis of the C(=O)-N bond | 35.3 | 27.7 | -4.8 |
| CCCNC(=O)C(N)C1CCC1 + C = CCCNC(C)=O + NCC1CCC1 | exchange of groups with methane | 30.0 | 13.1 | -2.3 |
| CCCNC(=O)C(N)C1CCC1 + ClCl = NC(C(=O)NCCCCl)C1CCC1 + Cl | chlorination of a saturated carbon | -124.2 | -121.4 | 21.3 |
| CCCNC(=O)C(N)C1CCC1 + ClCl = CCCNC(=O)C(N)C1CC(Cl)C1 + Cl | chlorination of a saturated carbon | -134.2 | -133.3 | 23.4 |
| CCCNC(=O)C(N)C1CCC1 + C = CCC + CNC(=O)C(N)C1CCC1 | exchange of groups with methane | 17.8 | 6.2 | -1.1 |
| CCCNC(=O)C(N)C1CCC1 + [H][H] = CCCNC(=O)C(N)C(C)CC | opening of the four-membered ring with hydrogen | -143.7 | -115.5 | 20.2 |
| CC(C)(CC(F)F)c1nc[nH]c1C#N + ClCl = CC(C)(c1nc[nH]c1C#N)C(Cl)C(F)F + Cl | chlorination of a saturated carbon | -111.2 | -107.3 | 18.8 |
| CC(C)(CC(F)F)c1nc[nH]c1C#N + O[N+](=O)[O-] = CC(C)(CC(F)F)c1nc([N+](=O)[O-])[nH]c1C#N + O | nitration of the aromatic ring with nitric acid | -99.0 | -92.6 | 16.2 |
| CC(C)(CC(F)F)c1nc[nH]c1C#N + O = CC(C)(CC(F)F)c1nc[nH]c1C(N)=O | addition of water to the C≡N bond | -78.5 | -28.7 | 5.0 |
| CC(C)(CC(F)F)c1nc[nH]c1C#N + C = CCC(C)(C)c1nc[nH]c1C#N + FCF | exchange of groups with methane | 33.7 | 24.8 | -4.4 |
| CC(C)(CC(F)F)c1nc[nH]c1C#N + ClCl = CC(C)(CC(F)F)c1nc(Cl)[nH]c1C#N + Cl | chlorination of the aromatic ring | -111.5 | -109.2 | 19.1 |
| CC(C)(CC(F)F)c1nc[nH]c1C#N + ClCl = CC(CCl)(CC(F)F)c1nc[nH]c1C#N + Cl | chlorination of a saturated carbon | -118.9 | -116.5 | 20.4 |
| CC(C)(CC(F)F)c1nc[nH]c1C#N + C = CC(C)(C)c1nc[nH]c1C#N + CC(F)F | exchange of groups with methane | 3.5 | -7.5 | 1.3 |
| C#Cc1ccnc(NC(C)=O)c1 + O = C#Cc1ccnc(N)c1 + CC(=O)O | hydrolysis of the C(=O)-N bond | 5.4 | 0.3 | -0.0 |
| C#Cc1ccnc(NC(C)=O)c1 + C = C#C + CC(=O)Nc1cc(C)ccn1 | exchange of groups with methane | 25.9 | 23.0 | -4.0 |
| C#Cc1ccnc(NC(C)=O)c1 + C = C#Cc1ccnc(NC=O)c1 + CC | exchange of groups with methane | 37.5 | 36.8 | -6.5 |
| C#Cc1ccnc(NC(C)=O)c1 + ClCl = C#Cc1ccnc(NC(=O)CCl)c1 + Cl | chlorination of a saturated carbon | -109.5 | -104.3 | 18.3 |
| C#Cc1ccnc(NC(C)=O)c1 + ClCl = C#Cc1cc(Cl)nc(NC(C)=O)c1 + Cl | chlorination of the aromatic ring | -126.6 | -124.3 | 21.8 |
| C#Cc1ccnc(NC(C)=O)c1 + [H][H] = C=Cc1ccnc(NC(C)=O)c1 | hydrogenation of the C#C bond to C=C | -176.6 | -140.1 | 24.5 |
| C#Cc1ccnc(NC(C)=O)c1 + O[N+](=O)[O-] = C#Cc1ccnc(NC(C)=O)c1[N+](=O)[O-] + O | nitration of the aromatic ring with nitric acid | -79.2 | -69.7 | 12.2 |
| C#Cc1ccnc(NC(C)=O)c1 + O[N+](=O)[O-] = C#Cc1cc(NC(C)=O)ncc1[N+](=O)[O-] + O | nitration of the aromatic ring with nitric acid | -101.7 | -95.4 | 16.7 |